## Electron affinities of radicals, computed (gas phase, 298.15 K, ±0.5 kcal/mol)

radical: anion | electron affinity (kcal/mol)
- NC(=O)[CH]NCC1CC1: NC(=O)[CH-]NCC1CC1 | 25.7
- NC(=O)C[N]CC1CC1: NC(=O)C[N-]CC1CC1 | 33.9
- [NH]Cc1coc([N+](=O)[O-])n1: [NH-]Cc1coc([N+](=O)[O-])n1 | 37.5
- COC(=O)[CH]OC(=O)CCl: COC(=O)[CH-]OC(=O)CCl | 46.2
- COC(=O)COC(=O)[CH]Cl: COC(=O)COC(=O)[CH-]Cl | 49.4
- CCC1=CC=C(C(N)=O)[N]1: CCc1ccc(C(N)=O)[n-]1 | 61.0
- CCc1ccc(C([NH])=O)[nH]1: CCc1ccc(C([NH-])=O)[nH]1 | 68.0
- [NH]C(=O)CNCC1CC1: [NH-]C(=O)CNCC1CC1 | 72.0